**Geometry and vibrations of CP(C)c1cccc(OC(=O)c2ccnc3c2C[C@H]3O)c1, C16H16NO3P, computed (isolated molecules, Å, at the energy minimum)**

37
CP(C)c1cccc(OC(=O)c2ccnc3c2C[C@H]3O)c1
H 0.108 -2.613 -3.006
H -2.235 2.423 2.073
H -0.761 -3.571 3.104
C -0.069 -3.683 -2.893
H 3.178 -3.939 -0.988
H 0.558 -1.436 -1.157
O -0.243 0.231 0.739
C -0.900 4.303 0.433
C -2.371 4.241 0.817
C -0.070 -3.897 1.097
H -0.047 -4.975 1.193
C -0.471 -3.109 2.171
O -2.760 4.884 2.006
O 1.921 0.466 0.099
H 1.970 5.366 -0.487
H 2.911 -4.157 -2.720
C 0.271 -1.924 -0.237
H -2.749 2.043 0.410
C 1.196 4.671 -0.191
C 2.510 -3.702 -1.814
H 2.487 2.960 -0.347
C 1.492 3.310 -0.112
N -0.012 5.210 0.071
H 2.480 -2.619 -1.943
H -1.137 -3.856 -2.761
H -2.668 5.831 1.879
C -0.126 -1.156 0.843
C 0.846 0.939 0.348
C -0.500 -1.726 2.049
C 0.306 -3.315 -0.116
H -3.050 4.472 -0.007
C 0.514 2.384 0.274
P 0.849 -4.416 -1.479
H -0.810 -1.090 2.866
H 0.246 -4.186 -3.807
C -0.719 2.934 0.566
C -2.145 2.704 1.026

Frequencies (harmonic, cm-1): 11, 26, 31, 45, 57, 77, 91, 118, 161, 167, 192, 199, 206, 232, 244, 256, 267, 286, 324, 327, 368, 378, 417, 440, 452, 471, 510, 523, 567, 609, 650, 672, 681, 700, 707, 724, 761, 778, 791, 813, 828, 832, 874, 881, 886, 896, 908, 926, 934, 946, 968, 994, 996, 1017, 1022, 1074, 1093, 1093, 1120, 1133, 1157, 1178, 1182, 1201, 1215, 1238, 1258, 1292, 1307, 1318, 1321, 1329, 1343, 1355, 1384, 1416, 1448, 1464, 1467, 1468, 1477, 1479, 1509, 1514, 1624, 1628, 1639, 1653, 1803, 3028, 3031, 3041, 3083, 3116, 3116, 3129, 3130, 3144, 3182, 3188, 3198, 3199, 3212, 3212, 3836
Zero-point energy: 180.5 kcal/mol
Entropy at 298.15 K (vibrations below 60 cm^-1 counted as 60): 613.4 J/(mol K)
Rotational constants (GHz): 0.603, 0.127, 0.116